## Enthalpies of homolysis of CS(=O)(=O)C1CC(S)C(=O)O1 (calculated, gas phase, 298.15 K, ±0.02 eV)

bond	radicals formed	enthalpy of homolysis (eV)
C-S	[CH3] + O=C1OC([S](=O)=O)CC1S	3.178
C-S	C[S](=O)=O + O=C1O[CH]CC1S	2.981
C-S	CS(=O)(=O)C1C[CH]C(=O)O1 + [SH]	2.945
C-H	[CH2]S(=O)(=O)C1CC(S)C(=O)O1 + [H]	4.551
C-H	CS(=O)(=O)[C]1CC(S)C(=O)O1 + [H]	4.272
C-H	CS(=O)(=O)C1[CH]C(S)C(=O)O1 + [H]	4.234
C-H	CS(=O)(=O)C1C[C](S)C(=O)O1 + [H]	3.635
S-H	CS(=O)(=O)C1CC([S])C(=O)O1 + [H]	3.852